Conformers (calculated, gas phase, atoms numbered as in the SMILES, hydrogens last, ±0.1 kcal/mol):

CC(=O)OCCCCCBr:

| conformer | shape | ΔE (kcal/mol) |
| --- | --- | --- |
| 1 | C1-C2-O4-C5 179°; C2-O4-C5-C6 -102°; O4-C5-C6-C7 67°; C5-C6-C7-C8 68°; C6-C7-C8-C9 -178° | 0.00 |
| 2 | C1-C2-O4-C5 178°; C2-O4-C5-C6 179°; O4-C5-C6-C7 -63°; C5-C6-C7-C8 -179°; C6-C7-C8-C9 -179° | 0.52 |
| 3 | C1-C2-O4-C5 -180°; C2-O4-C5-C6 83°; O4-C5-C6-C7 60°; C5-C6-C7-C8 -180°; C6-C7-C8-C9 179° | 0.56 |
| 4 | C1-C2-O4-C5 -179°; C2-O4-C5-C6 82°; O4-C5-C6-C7 58°; C5-C6-C7-C8 -180°; C6-C7-C8-C9 -180° | 0.56 |
| 5 | C1-C2-O4-C5 -180°; C2-O4-C5-C6 -179°; O4-C5-C6-C7 64°; C5-C6-C7-C8 178°; C6-C7-C8-C9 180° | 0.63 |

FC(F)(F)O/C=N/Cc1ccc(C(F)(F)F)cc1:

| conformer | shape | ΔE (kcal/mol) |
| --- | --- | --- |
| 1 | F1-C2-O5-C6 -179°; C2-O5-C6-N7 -2°; C6-N7-C8-C9 -123°; N7-C8-C9-C10 153°; C11-C12-C13-F14 116° | 0.00 |
| 2 | F1-C2-O5-C6 179°; C2-O5-C6-N7 1°; C6-N7-C8-C9 123°; N7-C8-C9-C10 -148°; C11-C12-C13-F14 33° | 0.02 |
| 3 | F1-C2-O5-C6 -179°; C2-O5-C6-N7 180°; C6-N7-C8-C9 124°; N7-C8-C9-C10 -170°; C11-C12-C13-F14 81° | 0.78 |
| 4 | F1-C2-O5-C6 59°; C2-O5-C6-N7 179°; C6-N7-C8-C9 123°; N7-C8-C9-C10 -175°; C11-C12-C13-F14 -45° | 0.79 |
| 5 | F1-C2-O5-C6 60°; C2-O5-C6-N7 -179°; C6-N7-C8-C9 124°; N7-C8-C9-C10 -149°; C11-C12-C13-F14 -109° | 0.80 |

O=[N+]([O-])[C@@H]1C[C@@H]1/C=C/c1ccc(C(F)(F)F)cc1:

| conformer | shape | ΔE (kcal/mol) |
| --- | --- | --- |
| 1 | O1-N2-C4-C5 17°; C5-C6-C7-C8 151°; C7-C8-C9-C10 167°; C11-C12-C13-F14 -131° | 0.00 |
| 2 | O1-N2-C4-C5 -164°; C5-C6-C7-C8 152°; C7-C8-C9-C10 167°; C11-C12-C13-F14 85° | 0.03 |

CSCC(=O)Nc1cccc(C(C)C)c1:

| conformer | shape | ΔE (kcal/mol) |
| --- | --- | --- |
| 1 | C1-S2-C3-C4 -66°; S2-C3-C4-O5 152°; C3-C4-N6-C7 -180°; C4-N6-C7-C8 -179°; C10-C11-C12-C13 118° | 0.00 |
| 2 | C1-S2-C3-C4 67°; S2-C3-C4-O5 -154°; C3-C4-N6-C7 178°; C4-N6-C7-C8 179°; C10-C11-C12-C13 -60° | 0.28 |
| 3 | C1-S2-C3-C4 67°; S2-C3-C4-O5 -153°; C3-C4-N6-C7 178°; C4-N6-C7-C8 -1°; C10-C11-C12-C13 63° | 0.34 |
| 4 | C1-S2-C3-C4 -67°; S2-C3-C4-O5 152°; C3-C4-N6-C7 -178°; C4-N6-C7-C8 2°; C10-C11-C12-C13 -125° | 0.38 |

C/N=C(/Br)CCN:

| conformer | shape | ΔE (kcal/mol) |
| --- | --- | --- |
| 1 | N2-C3-C5-C6 106°; C3-C5-C6-N7 -58°; C5-C6-N7-H15 -170° | 0.00 |
| 2 | N2-C3-C5-C6 -111°; C3-C5-C6-N7 58°; C5-C6-N7-H15 58° | 1.12 |
| 3 | N2-C3-C5-C6 97°; C3-C5-C6-N7 179°; C5-C6-N7-H15 58° | 1.57 |
| 4 | N2-C3-C5-C6 100°; C3-C5-C6-N7 -179°; C5-C6-N7-H15 -71° | 1.58 |
| 5 | N2-C3-C5-C6 88°; C3-C5-C6-N7 66°; C5-C6-N7-H15 55° | 2.26 |

CC(C)[C@@H]1C[C@@H](C(F)(F)F)OC1=O:

| conformer | shape | ΔE (kcal/mol) |
| --- | --- | --- |
| 1 | C1-C2-C4-C5 60°; C5-C6-C7-F8 -65° | 0.00 |
| 2 | C1-C2-C4-C5 70°; C5-C6-C7-F8 175° | 0.73 |
| 3 | C1-C2-C4-C5 -71°; C5-C6-C7-F8 58° | 0.86 |
| 4 | C1-C2-C4-C5 61°; C5-C6-C7-F8 -61° | 1.27 |